# Calculated effects of one substituent (isolated molecules, 298.15 K, ±2 kJ/mol)

## Bond dissociation enthalpy

{"substituent": "propargyl", "molecule": "C#CCC(=O)CCC(=O)[Si](C)(C)C", "product": "C#CCC(=O)[CH]CC(=O)[Si](C)(C)C + [H]", "bond_dissociation_enthalpy_kj_per_mol": 385}
{"substituent": "allyl", "molecule": "C=CCC(=O)CCC(=O)[Si](C)(C)C", "product": "C=CCC(=O)[CH]CC(=O)[Si](C)(C)C + [H]", "bond_dissociation_enthalpy_kj_per_mol": 385}
{"substituent": "bromo", "molecule": "C[Si](C)(C)C(=O)CCC(=O)Br", "product": "C[Si](C)(C)C(=O)C[CH]C(=O)Br + [H]", "bond_dissociation_enthalpy_kj_per_mol": 388}
{"substituent": "trimethylsilyl", "molecule": "C[Si](C)(C)C(=O)CCC(=O)[Si](C)(C)C", "product": "C[Si](C)(C)C(=O)[CH]CC(=O)[Si](C)(C)C + [H]", "bond_dissociation_enthalpy_kj_per_mol": 377}
{"substituent": "methylsulfinyl", "molecule": "CS(=O)C(=O)CCC(=O)[Si](C)(C)C", "product": "CS(=O)C(=O)[CH]CC(=O)[Si](C)(C)C + [H]", "bond_dissociation_enthalpy_kj_per_mol": 391}
{"substituent": "trifluoromethoxy", "molecule": "C[Si](C)(C)C(=O)CCC(=O)OC(F)(F)F", "product": "C[Si](C)(C)C(=O)C[CH]C(=O)OC(F)(F)F + [H]", "bond_dissociation_enthalpy_kj_per_mol": 392}
{"substituent": "H", "molecule": "C[Si](C)(C)C(=O)CCC=O", "product": "C[Si](C)(C)C(=O)C[CH]C=O + [H]", "bond_dissociation_enthalpy_kj_per_mol": 380}

{"substituent": "H", "molecule": "CCCCOS(C)(=O)=O", "product": "C[CH]CCOS(C)(=O)=O + [H]", "bond_dissociation_enthalpy_kj_per_mol": 415}
{"substituent": "ethyl", "molecule": "CCCCCCOS(C)(=O)=O", "product": "CCC[CH]CCOS(C)(=O)=O + [H]", "bond_dissociation_enthalpy_kj_per_mol": 415}
{"substituent": "amino", "molecule": "CS(=O)(=O)OCCCCN", "product": "CS(=O)(=O)OCC[CH]CN + [H]", "bond_dissociation_enthalpy_kj_per_mol": 415}
{"substituent": "chloro", "molecule": "CS(=O)(=O)OCCCCCl", "product": "CS(=O)(=O)OCC[CH]CCl + [H]", "bond_dissociation_enthalpy_kj_per_mol": 413}
{"substituent": "phenyl", "molecule": "CS(=O)(=O)OCCCCc1ccccc1", "product": "CS(=O)(=O)OCC[CH]Cc1ccccc1 + [H]", "bond_dissociation_enthalpy_kj_per_mol": 413}
{"substituent": "formyl", "molecule": "CS(=O)(=O)OCCCCC=O", "product": "CS(=O)(=O)OCC[CH]CC=O + [H]", "bond_dissociation_enthalpy_kj_per_mol": 414}
{"substituent": "acetoxy", "molecule": "CC(=O)OCCCCOS(C)(=O)=O", "product": "CC(=O)OC[CH]CCOS(C)(=O)=O + [H]", "bond_dissociation_enthalpy_kj_per_mol": 413}
{"substituent": "methylsulfonyl", "molecule": "CS(=O)(=O)CCCCOS(C)(=O)=O", "product": "CS(=O)(=O)C[CH]CCOS(C)(=O)=O + [H]", "bond_dissociation_enthalpy_kj_per_mol": 408}

## Proton affinity

{"substituent": "4-cyanophenyl", "molecule": "N#Cc1ccc(-c2c[nH]c(=O)nc2N)cc1", "product": "N#Cc1ccc(-c2c[nH]c(=O)nc2[NH3+])cc1", "proton_affinity_kj_per_mol": 814}
{"substituent": "4-methoxyphenyl", "molecule": "COc1ccc(-c2c[nH]c(=O)nc2N)cc1", "product": "COc1ccc(-c2c[nH]c(=O)nc2[NH3+])cc1", "proton_affinity_kj_per_mol": 851}
{"substituent": "acetamido", "molecule": "CC(=O)Nc1c[nH]c(=O)nc1N", "product": "CC(=O)Nc1c[nH]c(=O)nc1[NH3+]", "proton_affinity_kj_per_mol": 874}
{"substituent": "cyclopropyl", "molecule": "Nc1nc(=O)[nH]cc1C1CC1", "product": "[NH3+]c1nc(=O)[nH]cc1C1CC1", "proton_affinity_kj_per_mol": 839}
{"substituent": "ethyl", "molecule": "CCc1c[nH]c(=O)nc1N", "product": "CCc1c[nH]c(=O)nc1[NH3+]", "proton_affinity_kj_per_mol": 832}
{"substituent": "2-hydroxyethyl", "molecule": "Nc1nc(=O)[nH]cc1CCO", "product": "[NH3+]c1nc(=O)[nH]cc1CCO", "proton_affinity_kj_per_mol": 881}
{"substituent": "carboxy", "molecule": "Nc1nc(=O)[nH]cc1C(=O)O", "product": "[NH3+]c1nc(=O)[nH]cc1C(=O)O", "proton_affinity_kj_per_mol": 834}
{"substituent": "propynyl", "molecule": "CC#Cc1c[nH]c(=O)nc1N", "product": "CC#Cc1c[nH]c(=O)nc1[NH3+]", "proton_affinity_kj_per_mol": 833}
{"substituent": "hydroxymethyl", "molecule": "Nc1nc(=O)[nH]cc1CO", "product": "[NH3+]c1nc(=O)[nH]cc1CO", "proton_affinity_kj_per_mol": 849}
{"substituent": "2-furyl", "molecule": "Nc1nc(=O)[nH]cc1-c1ccco1", "product": "[NH3+]c1nc(=O)[nH]cc1-c1ccco1", "proton_affinity_kj_per_mol": 843}
{"substituent": "chloro", "molecule": "Nc1nc(=O)[nH]cc1Cl", "product": "[NH3+]c1nc(=O)[nH]cc1Cl", "proton_affinity_kj_per_mol": 805}
{"substituent": "2-thienyl", "molecule": "Nc1nc(=O)[nH]cc1-c1cccs1", "product": "[NH3+]c1nc(=O)[nH]cc1-c1cccs1", "proton_affinity_kj_per_mol": 839}
{"substituent": "methyl", "molecule": "Cc1c[nH]c(=O)nc1N", "product": "Cc1c[nH]c(=O)nc1[NH3+]", "proton_affinity_kj_per_mol": 827}
{"substituent": "4-methylphenyl", "molecule": "Cc1ccc(-c2c[nH]c(=O)nc2N)cc1", "product": "Cc1ccc(-c2c[nH]c(=O)nc2[NH3+])cc1", "proton_affinity_kj_per_mol": 847}
{"substituent": "carbamoyl", "molecule": "NC(=O)c1c[nH]c(=O)nc1N", "product": "NC(=O)c1c[nH]c(=O)nc1[NH3+]", "proton_affinity_kj_per_mol": 858}
{"substituent": "methoxy", "molecule": "COc1c[nH]c(=O)nc1N", "product": "COc1c[nH]c(=O)nc1[NH3+]", "proton_affinity_kj_per_mol": 832}
{"substituent": "mercapto", "molecule": "Nc1nc(=O)[nH]cc1S", "product": "[NH3+]c1nc(=O)[nH]cc1S", "proton_affinity_kj_per_mol": 820}
{"substituent": "fluoro", "molecule": "Nc1nc(=O)[nH]cc1F", "product": "[NH3+]c1nc(=O)[nH]cc1F", "proton_affinity_kj_per_mol": 796}
{"substituent": "cyanomethyl", "molecule": "N#CCc1c[nH]c(=O)nc1N", "product": "N#CCc1c[nH]c(=O)nc1[NH3+]", "proton_affinity_kj_per_mol": 818}
{"substituent": "4-fluorophenyl", "molecule": "Nc1nc(=O)[nH]cc1-c1ccc(F)cc1", "product": "[NH3+]c1nc(=O)[nH]cc1-c1ccc(F)cc1", "proton_affinity_kj_per_mol": 832}